## Heats of reaction, computed (isolated molecules, 298.15 K, machine-learned potential, ±4 kJ/mol)

{"reaction": "CC(=O)OCC(Br)C(Br)c1cccc(C(F)(F)F)c1 -> CC(=O)OCC=Cc1cccc(C(F)(F)F)c1 + BrBr", "heat_of_reaction_kj_per_mol": 106.3, "gibbs_energy_of_reaction_kj_per_mol": 54.1}
{"reaction": "CC(=O)OCC1CC=CCC1c1cccc(C(F)(F)F)c1 -> CC(=O)OCC=Cc1cccc(C(F)(F)F)c1 + C=CC=C", "heat_of_reaction_kj_per_mol": 162.9, "gibbs_energy_of_reaction_kj_per_mol": 98.2}
{"reaction": "CC(=O)OCC(Br)Cc1cccc(C(F)(F)F)c1 -> CC(=O)OCC=Cc1cccc(C(F)(F)F)c1 + Br", "heat_of_reaction_kj_per_mol": 67.2, "gibbs_energy_of_reaction_kj_per_mol": 16.6}
{"reaction": "CC(=O)OCCCc1cccc(C(F)(F)F)c1 -> CC(=O)OCC=Cc1cccc(C(F)(F)F)c1 + [H][H]", "heat_of_reaction_kj_per_mol": 117.6, "gibbs_energy_of_reaction_kj_per_mol": 76.4}
{"reaction": "NC(=O)c1cccc(C=CCOC(=O)CCl)c1 + Cl -> CC(=O)OCC=Cc1cccc(C(N)=O)c1 + ClCl", "heat_of_reaction_kj_per_mol": 90.8, "gibbs_energy_of_reaction_kj_per_mol": 89.6}
{"reaction": "CC(=O)OCC=Cc1cccc(C(=O)O)c1 + N -> CC(=O)OCC=Cc1cccc(C(N)=O)c1 + O", "heat_of_reaction_kj_per_mol": -4.4, "gibbs_energy_of_reaction_kj_per_mol": -1.1}
{"reaction": "CC(=O)OC(Cl)C=Cc1cccc(C(N)=O)c1 + Cl -> CC(=O)OCC=Cc1cccc(C(N)=O)c1 + ClCl", "heat_of_reaction_kj_per_mol": 119.8, "gibbs_energy_of_reaction_kj_per_mol": 120.5}
{"reaction": "CC(=O)OCC(Br)Cc1cccc(C(N)=O)c1 -> CC(=O)OCC=Cc1cccc(C(N)=O)c1 + Br", "heat_of_reaction_kj_per_mol": 72.0, "gibbs_energy_of_reaction_kj_per_mol": 22.2}
{"reaction": "CC(=O)OCCC(O)c1cccc(CN)c1 -> CC(=O)OCC=Cc1cccc(CN)c1 + O", "heat_of_reaction_kj_per_mol": 47.7, "gibbs_energy_of_reaction_kj_per_mol": -0.6}
{"reaction": "CC(=O)OCCCc1cccc(CN)c1 -> CC(=O)OCC=Cc1cccc(CN)c1 + [H][H]", "heat_of_reaction_kj_per_mol": 115.1, "gibbs_energy_of_reaction_kj_per_mol": 82.8}
{"reaction": "CC(=O)OCC(Br)Cc1cccc(CN)c1 -> CC(=O)OCC=Cc1cccc(CN)c1 + Br", "heat_of_reaction_kj_per_mol": 67.4, "gibbs_energy_of_reaction_kj_per_mol": 22.7}
{"reaction": "C=Cc1cccc(CN)c1 + CCOC(C)=O -> CC(=O)OCC=Cc1cccc(CN)c1 + C", "heat_of_reaction_kj_per_mol": -16.8, "gibbs_energy_of_reaction_kj_per_mol": 1.5}
{"reaction": "CC(=O)OCC(Br)C(Br)c1cccc(CO)c1 -> CC(=O)OCC=Cc1cccc(CO)c1 + BrBr", "heat_of_reaction_kj_per_mol": 106.2, "gibbs_energy_of_reaction_kj_per_mol": 55.2}
{"reaction": "CC(=O)O + OCC=Cc1cccc(CO)c1 -> CC(=O)OCC=Cc1cccc(CO)c1 + O", "heat_of_reaction_kj_per_mol": -16.2, "gibbs_energy_of_reaction_kj_per_mol": -8.1}
{"reaction": "CC(=O)OCC=Cc1cccc(C=O)c1 + [H][H] -> CC(=O)OCC=Cc1cccc(CO)c1", "heat_of_reaction_kj_per_mol": -57.9, "gibbs_energy_of_reaction_kj_per_mol": -23.2}
{"reaction": "CC(=O)OCCC(Cl)c1cccc(CO)c1 -> CC(=O)OCC=Cc1cccc(CO)c1 + Cl", "heat_of_reaction_kj_per_mol": 57.2, "gibbs_energy_of_reaction_kj_per_mol": 7.8}
{"reaction": "O=C(CCl)OCC=Cc1cccc(Cl)c1 + Cl -> CC(=O)OCC=Cc1cccc(Cl)c1 + ClCl", "heat_of_reaction_kj_per_mol": 95.9, "gibbs_energy_of_reaction_kj_per_mol": 91.0}
{"reaction": "C=Cc1cccc(Cl)c1 + CCOC(C)=O -> CC(=O)OCC=Cc1cccc(Cl)c1 + C", "heat_of_reaction_kj_per_mol": -15.6, "gibbs_energy_of_reaction_kj_per_mol": -3.7}
{"reaction": "CC(=O)O + OCC=Cc1cccc(Cl)c1 -> CC(=O)OCC=Cc1cccc(Cl)c1 + O", "heat_of_reaction_kj_per_mol": -16.1, "gibbs_energy_of_reaction_kj_per_mol": -8.4}
{"reaction": "CC(=O)OCC(O)Cc1cccc(Cl)c1 -> CC(=O)OCC=Cc1cccc(Cl)c1 + O", "heat_of_reaction_kj_per_mol": 43.1, "gibbs_energy_of_reaction_kj_per_mol": -8.6}
{"reaction": "CC(=O)OCC(O)Cc1cccc(N)c1 -> CC(=O)OCC=Cc1cccc(N)c1 + O", "heat_of_reaction_kj_per_mol": 40.6, "gibbs_energy_of_reaction_kj_per_mol": -9.4}
{"reaction": "C=Cc1cccc(N)c1 + CCOC(C)=O -> CC(=O)OCC=Cc1cccc(N)c1 + C", "heat_of_reaction_kj_per_mol": -16.7, "gibbs_energy_of_reaction_kj_per_mol": -5.0}
{"reaction": "CC(=O)O + Nc1cccc(C=CCO)c1 -> CC(=O)OCC=Cc1cccc(N)c1 + O", "heat_of_reaction_kj_per_mol": -16.3, "gibbs_energy_of_reaction_kj_per_mol": -8.4}
{"reaction": "CC(=O)OCCC(O)c1cccc(N)c1 -> CC(=O)OCC=Cc1cccc(N)c1 + O", "heat_of_reaction_kj_per_mol": 37.9, "gibbs_energy_of_reaction_kj_per_mol": -11.3}
{"reaction": "CC(=O)OCC=Cc1cc(S(C)(=O)=O)ccc1Cl + Cl -> CC(=O)OCC=Cc1cccc(S(C)(=O)=O)c1 + ClCl", "heat_of_reaction_kj_per_mol": 112.6, "gibbs_energy_of_reaction_kj_per_mol": 115.4}
{"reaction": "CC(=O)OCCC(Cl)c1cccc(S(C)(=O)=O)c1 -> CC(=O)OCC=Cc1cccc(S(C)(=O)=O)c1 + Cl", "heat_of_reaction_kj_per_mol": 49.6, "gibbs_energy_of_reaction_kj_per_mol": 8.7}
{"reaction": "CC(=O)OCC1CC=CCC1c1cccc(S(C)(=O)=O)c1 -> CC(=O)OCC=Cc1cccc(S(C)(=O)=O)c1 + C=CC=C", "heat_of_reaction_kj_per_mol": 165.5, "gibbs_energy_of_reaction_kj_per_mol": 106.0}
{"reaction": "CC(=O)O + CS(=O)(=O)c1cccc(C=CCO)c1 -> CC(=O)OCC=Cc1cccc(S(C)(=O)=O)c1 + O", "heat_of_reaction_kj_per_mol": -21.5, "gibbs_energy_of_reaction_kj_per_mol": -7.0}
{"reaction": "CC(=O)OC(Cl)C=Cc1cccc(S)c1 + Cl -> CC(=O)OCC=Cc1cccc(S)c1 + ClCl", "heat_of_reaction_kj_per_mol": 124.6, "gibbs_energy_of_reaction_kj_per_mol": 121.8}
{"reaction": "CC(=O)OCCC(O)c1cccc(S)c1 -> CC(=O)OCC=Cc1cccc(S)c1 + O", "heat_of_reaction_kj_per_mol": 46.3, "gibbs_energy_of_reaction_kj_per_mol": -5.1}
{"reaction": "CC(=O)OCCC(Br)c1cccc(S)c1 -> CC(=O)OCC=Cc1cccc(S)c1 + Br", "heat_of_reaction_kj_per_mol": 65.6, "gibbs_energy_of_reaction_kj_per_mol": 15.4}
{"reaction": "CC(=O)OCCC(Cl)c1cccc(S)c1 -> CC(=O)OCC=Cc1cccc(S)c1 + Cl", "heat_of_reaction_kj_per_mol": 55.9, "gibbs_energy_of_reaction_kj_per_mol": 8.8}
{"reaction": "CC(=O)OCCC(Cl)c1cccc([N+](=O)[O-])c1 -> CC(=O)OCC=Cc1cccc([N+](=O)[O-])c1 + Cl", "heat_of_reaction_kj_per_mol": 54.2, "gibbs_energy_of_reaction_kj_per_mol": 4.5}
{"reaction": "C=Cc1cccc([N+](=O)[O-])c1 + CCOC(C)=O -> CC(=O)OCC=Cc1cccc([N+](=O)[O-])c1 + C", "heat_of_reaction_kj_per_mol": -15.2, "gibbs_energy_of_reaction_kj_per_mol": -2.8}
{"reaction": "CC(=O)OCC(Br)Cc1cccc([N+](=O)[O-])c1 -> CC(=O)OCC=Cc1cccc([N+](=O)[O-])c1 + Br", "heat_of_reaction_kj_per_mol": 67.9, "gibbs_energy_of_reaction_kj_per_mol": 17.4}
{"reaction": "CC(=O)OCCC(Br)c1cccc([N+](=O)[O-])c1 -> CC(=O)OCC=Cc1cccc([N+](=O)[O-])c1 + Br", "heat_of_reaction_kj_per_mol": 62.2, "gibbs_energy_of_reaction_kj_per_mol": 14.8}
{"reaction": "CC(=O)Oc1cccc(CC(Br)CC(C)(C)C)c1 -> CC(=O)Oc1cccc(C=CCC(C)(C)C)c1 + Br", "heat_of_reaction_kj_per_mol": 56.1, "gibbs_energy_of_reaction_kj_per_mol": 7.1}
{"reaction": "CC(=O)Oc1cccc(C(Br)C(Br)CC(C)(C)C)c1 -> CC(=O)Oc1cccc(C=CCC(C)(C)C)c1 + BrBr", "heat_of_reaction_kj_per_mol": 97.5, "gibbs_energy_of_reaction_kj_per_mol": 43.9}
{"reaction": "CC(=O)Oc1cccc(CC(O)CC(C)(C)C)c1 -> CC(=O)Oc1cccc(C=CCC(C)(C)C)c1 + O", "heat_of_reaction_kj_per_mol": 31.1, "gibbs_energy_of_reaction_kj_per_mol": -18.6}
{"reaction": "CC(=O)Oc1cc(C=CCC(C)(C)C)cc([N+](=O)[O-])c1 + O -> CC(=O)Oc1cccc(C=CCC(C)(C)C)c1 + O[N+](=O)[O-]", "heat_of_reaction_kj_per_mol": 125.5, "gibbs_energy_of_reaction_kj_per_mol": 118.7}
{"reaction": "CC + CCCC=Cc1cccc(OC(C)=O)c1 -> CC(=O)Oc1cccc(C=CCC(C)C)c1 + C", "heat_of_reaction_kj_per_mol": -19.0, "gibbs_energy_of_reaction_kj_per_mol": -14.4}
{"reaction": "CC(=O)Oc1cccc(CC(O)CC(C)C)c1 -> CC(=O)Oc1cccc(C=CCC(C)C)c1 + O", "heat_of_reaction_kj_per_mol": 37.5, "gibbs_energy_of_reaction_kj_per_mol": -11.8}
{"reaction": "CC(=O)Oc1cccc(C=CCC(C)C)c1[N+](=O)[O-] + O -> CC(=O)Oc1cccc(C=CCC(C)C)c1 + O[N+](=O)[O-]", "heat_of_reaction_kj_per_mol": 101.3, "gibbs_energy_of_reaction_kj_per_mol": 92.7}
{"reaction": "CC(C)CC=Cc1cccc(OC(=O)CCl)c1 + Cl -> CC(=O)Oc1cccc(C=CCC(C)C)c1 + ClCl", "heat_of_reaction_kj_per_mol": 94.8, "gibbs_energy_of_reaction_kj_per_mol": 90.0}
{"reaction": "CC(=O)Oc1cccc(C2CC=CCC2CC(F)(F)F)c1 -> CC(=O)Oc1cccc(C=CCC(F)(F)F)c1 + C=CC=C", "heat_of_reaction_kj_per_mol": 157.3, "gibbs_energy_of_reaction_kj_per_mol": 92.1}
{"reaction": "CC(=O)Oc1ccc([N+](=O)[O-])c(C=CCC(F)(F)F)c1 + O -> CC(=O)Oc1cccc(C=CCC(F)(F)F)c1 + O[N+](=O)[O-]", "heat_of_reaction_kj_per_mol": 111.1, "gibbs_energy_of_reaction_kj_per_mol": 103.7}
{"reaction": "CC(=O)Oc1cccc(CC(Br)CC(F)(F)F)c1 -> CC(=O)Oc1cccc(C=CCC(F)(F)F)c1 + Br", "heat_of_reaction_kj_per_mol": 55.2, "gibbs_energy_of_reaction_kj_per_mol": 6.4}
{"reaction": "CC(=O)Oc1cccc(C(O)CCC(F)(F)F)c1 -> CC(=O)Oc1cccc(C=CCC(F)(F)F)c1 + O", "heat_of_reaction_kj_per_mol": 38.4, "gibbs_energy_of_reaction_kj_per_mol": -9.8}